# Calculated isomers (isolated molecules, 298.15 K)

## C11H19NO (±1 kJ/mol)

| isomer | relative enthalpy (kJ/mol) |
| --- | --- |
| C1C[C@H]2C[C@H]3CNCC[C@H]3O[C@@H]2C1 | 39 |
| C1C[C@H]2C[C@H]3CNCC[C@H]3O[C@H]2C1 | 14 |
| C1C[C@H]2C[C@H]3CNCC[C@@H]3O[C@H]2C1 | 4 |
| C1C[C@H]2C[C@H]3CNCC[C@@H]3O[C@@H]2C1 | 0 |

## C11H12O2 (±2 kJ/mol)

| isomer | relative enthalpy (kJ/mol) |
| --- | --- |
| COC1=C[C@H]1c1ccc(OC)cc1 | 379 |
| OCCCC#COc1ccccc1 | 306 |
| CC(=O)C[C@H]1C=C(c2ccco2)C1 | 234 |
| CCCC(=C=O)Oc1ccccc1 | 205 |
| COC/C=C/c1cccc(C=O)c1 | 169 |
| COc1cccc(/C=C/CC=O)c1 | 165 |
| Cc1ccc(CC(=C=O)CO)cc1 | 140 |
| O=C(Oc1ccccc1)C1CCC1 | 108 |
| CC(=O)[C@H](C=O)Cc1ccccc1 | 74 |
| CC(=O)c1cccc(CCC=O)c1 | 59 |
| C[C@H]1C(=O)OC[C@@H]1c1ccccc1 | 8 |
| O=C1CC[C@H](Cc2ccccc2)O1 | 0 |